Calculated forces (kcal/mol/Å, ±0.2) and positions (Å), distorted molecules. Atoms in the order of the SMILES, hydrogens last

O=C=C(CO)CF

Energy above the relaxed shape: 79.2 kcal/mol

| atom | Fx (kcal/mol/Å) | Fy (kcal/mol/Å) | Fz (kcal/mol/Å) | x (Å) | y (Å) | z (Å) |
| --- | --- | --- | --- | --- | --- | --- |
| O1 | -60.1 | 45.4 | -88.6 | 1.537 | -1.639 | 1.786 |
| C2 | 190.6 | -219.2 | 293.1 | 0.952 | -1.044 | 0.871 |
| C3 | -167.9 | 210.8 | -193.0 | 0.467 | -0.320 | 0.095 |
| C4 | -103.6 | -265.3 | 146.1 | -0.399 | 0.980 | 0.680 |
| O5 | -27.2 | -69.1 | 15.9 | -1.843 | 0.797 | 0.418 |
| C6 | 22.3 | 90.1 | 19.7 | 0.460 | -0.491 | -1.397 |
| F7 | -43.0 | -42.1 | 6.9 | 1.417 | 0.624 | -1.848 |
| H8 | 67.2 | 192.3 | -114.8 | -0.104 | 1.719 | 0.238 |
| H9 | 18.2 | -0.2 | -37.9 | -0.356 | 1.033 | 1.819 |
| H10 | 76.0 | 95.5 | -32.9 | -2.377 | -0.148 | 0.815 |
| H11 | 6.6 | -31.5 | -16.5 | 0.963 | -1.358 | -1.686 |
| H12 | 20.9 | -6.7 | 2.0 | -0.535 | -0.262 | -1.832 |

Bond to hydrogen, length, relaxed length, force on H away from its neighbour:
C4–H8 0.910 1.087 233.7
C4–H9 1.141 1.092 -37.2
O5–H10 1.156 0.959 -124.5
C6–H11 1.043 1.088 33.9
C6–H12 1.110 1.089 -20.9

C[Si](C)(C)CS

Energy above the relaxed shape: 34.0 kcal/mol

| atom | Fx (kcal/mol/Å) | Fy (kcal/mol/Å) | Fz (kcal/mol/Å) | x (Å) | y (Å) | z (Å) |
| --- | --- | --- | --- | --- | --- | --- |
| C1 | 81.6 | -126.9 | 1.8 | -0.433 | -0.799 | -1.712 |
| Si2 | -4.4 | 31.1 | 30.9 | -0.011 | -0.184 | -0.097 |
| C3 | 0.1 | -3.3 | -4.4 | 1.788 | 0.279 | 0.091 |
| C4 | 0.0 | -3.5 | -3.5 | -0.555 | -1.260 | 1.323 |
| C5 | 3.0 | 6.4 | 11.8 | -1.066 | 1.375 | -0.134 |
| S6 | -1.5 | 3.7 | 1.9 | -0.897 | 2.420 | 1.345 |
| H7 | 6.5 | 29.9 | -37.2 | 0.053 | -0.458 | -2.564 |
| H8 | -38.9 | 68.1 | 9.9 | 0.320 | -1.999 | -1.753 |
| H9 | -45.9 | -4.1 | -9.9 | -1.308 | -1.337 | -1.871 |
| H10 | 0.7 | 0.0 | 0.1 | 2.413 | -0.614 | 0.039 |
| H11 | -1.6 | -0.5 | 0.1 | 1.988 | 0.761 | 1.048 |
| H12 | 0.0 | 0.2 | 0.0 | 2.111 | 0.954 | -0.703 |
| H13 | 0.4 | 1.0 | -1.7 | -0.440 | -0.739 | 2.274 |
| H14 | -0.2 | -0.2 | 0.4 | 0.036 | -2.176 | 1.365 |
| H15 | 0.2 | 0.1 | 0.0 | -1.603 | -1.546 | 1.224 |
| H16 | -0.4 | -1.1 | 0.0 | -2.119 | 1.090 | -0.151 |
| H17 | 0.6 | -0.7 | -0.3 | -0.885 | 1.971 | -1.029 |
| H18 | -0.2 | -0.2 | -0.1 | 0.434 | 2.542 | 1.318 |

Bond to hydrogen, length, relaxed length, force on H away from its neighbour:
C1–H7 1.038 1.091 43.4
C1–H8 1.417 1.090 -78.6
C1–H9 1.039 1.091 42.3
C3–H10 1.091 1.091 0.4
C3–H11 1.090 1.090 -0.4
C3–H12 1.091 1.091 0.1
C4–H13 1.090 1.090 -1.0
C4–H14 1.091 1.091 0.1
C4–H15 1.091 1.091 -0.2
C5–H16 1.091 1.091 0.7
C5–H17 1.090 1.090 0.0
S6–H18 1.337 1.337 -0.2